**Enthalpies of homolysis, computed (gas phase, 298.15 K, some bonds left out, ±0.02 eV)**

COC(=O)C1CCCC(C(C)(C)C)O1:

bond: radicals formed | enthalpy of homolysis (eV)
- C-C: COC(=O)C1CCC[CH]O1 + C[C](C)C | 3.695
- C-O: [CH3] + CC(C)(C)C1CCCC(C([O])=O)O1 | 3.778
- C-C: COC(=O)C1CCCC([C](C)C)O1 + [CH3] | 3.799
- C-C: CO[C]=O + CC(C)(C)C1CCC[CH]O1 | 3.817
- C-H: COC(=O)C1CCC[C](C(C)(C)C)O1 + [H] | 4.130
- C-O: C[O] + CC(C)(C)C1CCCC([C]=O)O1 | 4.278
- C-H: COC(=O)C1C[CH]CC(C(C)(C)C)O1 + [H] | 4.296
- C-H: [CH2]OC(=O)C1CCCC(C(C)(C)C)O1 + [H] | 4.309
- C-H: COC(=O)C1CC[CH]C(C(C)(C)C)O1 + [H] | 4.347
- C-H: COC(=O)C1[CH]CCC(C(C)(C)C)O1 + [H] | 4.375
- C-H: [CH2]C(C)(C)C1CCCC(C(=O)OC)O1 + [H] | 4.428

CNC(=O)OCc1ccccc1:

- C-O: CNC([O])=O + [CH2]c1ccccc1 | 3.315
- C-H: CNC(=O)O[CH]c1ccccc1 + [H] | 3.728
- C-H: [CH2]NC(=O)OCc1ccccc1 + [H] | 4.078
- C-N: [CH3] + [NH]C(=O)OCc1ccccc1 | 4.121
- C-O: CN[C]=O + [O]Cc1ccccc1 | 4.307
- C-N: C[NH] + O=[C]OCc1ccccc1 | 4.393
- C-C: [CH2]OC(=O)NC + [c]1ccccc1 | 4.407
- N-H: C[N]C(=O)OCc1ccccc1 + [H] | 4.653
- C-H: CNC(=O)OCc1c[c]ccc1 + [H] | 4.883
- C-H: CNC(=O)OCc1[c]cccc1 + [H] | 4.886
- C-H: CNC(=O)OCc1cc[c]cc1 + [H] | 4.886